## Calculated geometry (isolated molecules, Å, at the energy minimum)

36
C15H15FN2O3
C 0.2258 -0.6167 -0.0828
N -3.8374 -1.5776 0.4447
H 3.4873 -0.3881 1.0531
C -4.6758 -0.7735 -0.1250
C 2.4070 -0.5079 1.1679
H 1.8231 -1.6751 -2.0111
H 3.3137 0.8005 -0.9392
H 2.0437 -2.6127 -0.5319
F -5.9574 -1.0533 0.0346
H 1.8873 1.7098 -0.4666
C -0.5055 1.4834 -1.3934
H 0.5291 -2.4286 1.0587
H 2.2736 -1.4747 1.6536
O -0.3829 1.4624 -2.5982
H 0.0440 2.6864 0.2953
C 1.7454 -0.4613 -0.2187
C 2.2706 -1.6649 -1.0181
O 1.2099 1.4637 1.9218
H 2.1710 1.0409 3.9305
O 2.4954 0.3329 3.3593
C -0.2148 -1.7661 0.6391
C -3.1825 0.6237 -1.0362
N -4.4498 0.3157 -0.8753
C 2.2228 0.7951 -0.9472
H -0.2587 3.5951 -1.2283
C -2.1263 -0.1241 -0.4599
C -2.5242 -1.2574 0.2754
H 3.3532 -1.5919 -1.1299
H -2.9787 1.4855 -1.6600
C -0.7446 0.2052 -0.6216
H -1.8292 -2.9577 1.3925
H 1.9026 0.7951 -1.9855
H -1.5948 2.9164 -0.2729
C 1.9514 0.5417 2.1446
C -0.5652 2.7614 -0.6030
C -1.5290 -2.0836 0.8337
SMILES: CC(=O)c1c(C(C)(C)CC(=O)O)ccc2nc(F)ncc12

42
C16H21F2NO2
H -0.8068 -1.1341 -1.9421
C -0.9439 -0.1478 1.4741
H 1.8329 0.1760 -2.5558
C 1.5568 -1.0078 -0.7591
H 3.0906 1.1730 0.5750
O -2.0370 0.6906 -3.3773
C 1.2292 0.1220 0.2514
H 1.8012 -1.5429 -2.7868
H -4.0761 0.7192 0.5627
C -0.4620 1.6853 -1.8141
O -0.2822 -2.0905 2.6405
C -0.2080 -0.8830 2.5692
C -2.9996 0.6321 0.5481
H -2.9341 -1.7429 2.7719
C -3.0819 -0.6673 2.6982
H 0.5935 1.9023 -1.7091
H -0.3016 -1.2604 -3.6065
C 0.5303 -0.0508 3.5803
C 3.0099 -1.4372 -0.5634
H -0.2122 0.4108 4.2324
C -1.0335 1.0960 -0.5617
H 1.6792 2.2249 0.6060
F -2.6682 -0.1188 3.8805
F -4.4085 -0.4236 2.5924
C -0.1621 -0.6766 -2.6973
H 2.3208 1.6338 -0.9246
H 0.9193 -1.8531 -0.4786
H 1.5156 -0.3241 1.2056
C -2.3341 -0.0405 1.5576
C -0.6750 0.7281 -2.9925
H 3.2257 -1.6404 0.4864
H 1.1862 -0.6853 4.1693
C -0.2605 0.3955 0.3829
N -2.3666 1.1996 -0.4793
H 3.6996 -0.6653 -0.9076
H -0.9831 2.6160 -2.0342
H -2.5671 0.8203 -2.5808
C 1.3060 -0.7333 -2.2482
C 2.1245 1.3626 0.1105
H -0.1271 1.1287 -3.8490
H 3.2190 -2.3430 -1.1308
H 1.0907 0.7521 3.1038
SMILES: CC(=O)c1c(C(F)F)cnc2c1[C@H](C)[C@H](C)CC[C@@H](O)C2